Computed conformers (isolated molecules, atoms numbered as in the SMILES, hydrogens last, ±0.4 kJ/mol)

**Nc1ccc2ccc(S(=O)(=O)[C@H]3CCC[C@H]3C(=O)O)cc2n1**

conformer	shape	relative energy (kJ/mol)
1	H23-N1-C2-C3 -166°; C7-C8-S9-O10 152°; C8-S9-C12-C13 -56°; C15-C16-C17-O18 12°; C16-C17-O19-H37 -175°	0.0
2	H23-N1-C2-C3 165°; C7-C8-S9-O10 -163°; C8-S9-C12-C13 -62°; C15-C16-C17-O18 54°; C16-C17-O19-H37 -178°	0.6
3	H23-N1-C2-C3 -27°; C7-C8-S9-O10 36°; C8-S9-C12-C13 174°; C15-C16-C17-O18 39°; C16-C17-O19-H37 -178°	0.9
4	H23-N1-C2-C3 167°; C7-C8-S9-O10 161°; C8-S9-C12-C13 172°; C15-C16-C17-O18 40°; C16-C17-O19-H37 -178°	1.0
5	H23-N1-C2-C3 26°; C7-C8-S9-O10 -29°; C8-S9-C12-C13 62°; C15-C16-C17-O18 32°; C16-C17-O19-H37 -175°	2.3

**Nc1ccc2ccc(S(=O)(=O)[C@H]3CCC[C@@H]3C(=O)O)cc2n1**

conformer	shape	relative energy (kJ/mol)
1	H23-N1-C2-C3 -167°; C7-C8-S9-O10 -34°; C8-S9-C12-C13 72°; C15-C16-C17-O18 -4°; C16-C17-O19-H37 1°; hydrogen bond O19-H···O10 1.83 Å	0.0
2	H23-N1-C2-C3 -25°; C7-C8-S9-O10 17°; C8-S9-C12-C13 70°; C15-C16-C17-O18 -3°; C16-C17-O19-H37 1°; hydrogen bond O19-H···O11 1.84 Å	0.9
3	H23-N1-C2-C3 167°; C7-C8-S9-O10 153°; C8-S9-C12-C13 66°; C15-C16-C17-O18 -1°; C16-C17-O19-H37 1°; hydrogen bond O19-H···O10 1.85 Å	1.1
4	H23-N1-C2-C3 -28°; C7-C8-S9-O10 169°; C8-S9-C12-C13 179°; C15-C16-C17-O18 -101°; C16-C17-O19-H37 -178°	2.8
5	H23-N1-C2-C3 -25°; C7-C8-S9-O10 155°; C8-S9-C12-C13 -55°; C15-C16-C17-O18 -1°; C16-C17-O19-H37 2°; hydrogen bond O19-H···O11 1.82 Å	3.6

**C=C[C@H]1C[C@H]2CC[C@H](C(=O)Nc3ccccc3C(=O)OC)C[C@H]2C1**

conformer	shape	relative energy (kJ/mol)
1	C1-C2-C3-C4 122°; C7-C8-C9-O10 -26°; C8-C9-N11-C12 176°; C9-N11-C12-C13 4°; C16-C17-C18-O19 -179°; C4 on C5 equatorial; C9 on C8 equatorial; C24 on C23 axial; hydrogen bond N11-H···O19 1.82 Å	0.0
2	C1-C2-C3-C4 -128°; C7-C8-C9-O10 -21°; C8-C9-N11-C12 174°; C9-N11-C12-C13 9°; C16-C17-C18-O19 178°; C4 on C5 equatorial; C9 on C8 equatorial; C24 on C23 axial; hydrogen bond N11-H···O19 1.82 Å	3.2
3	C1-C2-C3-C4 122°; C7-C8-C9-O10 -41°; C8-C9-N11-C12 175°; C9-N11-C12-C13 1°; C16-C17-C18-O19 180°; hydrogen bond N11-H···O19 1.81 Å	7.9
4	C1-C2-C3-C4 121°; C7-C8-C9-O10 -119°; C8-C9-N11-C12 -177°; C9-N11-C12-C13 -6°; C16-C17-C18-O19 -180°; hydrogen bond N11-H···O19 1.82 Å	8.5
5	C1-C2-C3-C4 123°; C7-C8-C9-O10 -73°; C8-C9-N11-C12 -177°; C9-N11-C12-C13 2°; C16-C17-C18-O19 179°; hydrogen bond N11-H···O19 1.82 Å	11.8

**C=C[C@H]1C[C@H]2CC[C@@H](C(=O)Nc3ccccc3C(=O)OC)C[C@H]2C1**

conformer	shape	relative energy (kJ/mol)
1	C1-C2-C3-C4 122°; C7-C8-C9-O10 -101°; C8-C9-N11-C12 -178°; C9-N11-C12-C13 2°; C16-C17-C18-O19 179°; C4 on C5 axial; C9 on C8 equatorial; C24 on C23 equatorial; hydrogen bond N11-H···O19 1.81 Å	0.0
2	C1-C2-C3-C4 121°; C7-C8-C9-O10 36°; C8-C9-N11-C12 -176°; C9-N11-C12-C13 4°; C16-C17-C18-O19 179°; hydrogen bond N11-H···O19 1.82 Å	9.6
3	C1-C2-C3-C4 -121°; C7-C8-C9-O10 32°; C8-C9-N11-C12 -174°; C9-N11-C12-C13 -5°; C16-C17-C18-O19 -180°; hydrogen bond N11-H···O19 1.82 Å	12.8
4	C1-C2-C3-C4 -122°; C7-C8-C9-O10 26°; C8-C9-N11-C12 -173°; C9-N11-C12-C13 -8°; C16-C17-C18-O19 -178°; hydrogen bond N11-H···O19 1.82 Å	12.9
5	C1-C2-C3-C4 123°; C7-C8-C9-O10 -81°; C8-C9-N11-C12 -177°; C9-N11-C12-C13 3°; C16-C17-C18-O19 177°; hydrogen bond N11-H···O19 1.82 Å	13.7

**C=C[C@H]1C[C@H]2C[C@H](C(=O)Nc3ccccc3C(=O)OC)CC[C@@H]2C1**

conformer	shape	relative energy (kJ/mol)
1	C1-C2-C3-C4 117°; C6-C7-C8-O9 -121°; C7-C8-N10-C11 -178°; C8-N10-C11-C12 -1°; C15-C16-C17-O18 180°; C4 on C5 equatorial; C8 on C7 axial; C24 on C23 equatorial; hydrogen bond N10-H···O18 1.81 Å	0.0
2	C1-C2-C3-C4 -117°; C6-C7-C8-O9 8°; C7-C8-N10-C11 -178°; C8-N10-C11-C12 1°; C15-C16-C17-O18 -179°; C4 on C5 equatorial; C8 on C7 axial; C24 on C23 equatorial; hydrogen bond N10-H···O18 1.81 Å	5.5
3	C1-C2-C3-C4 117°; C6-C7-C8-O9 -33°; C7-C8-N10-C11 175°; C8-N10-C11-C12 7°; C15-C16-C17-O18 178°; hydrogen bond N10-H···O18 1.82 Å	20.3
4	C1-C2-C3-C4 117°; C6-C7-C8-O9 -109°; C7-C8-N10-C11 -174°; C8-N10-C11-C12 -8°; C15-C16-C17-O18 -179°; hydrogen bond N10-H···O18 1.82 Å	21.8
5	C1-C2-C3-C4 5°; C6-C7-C8-O9 116°; C7-C8-N10-C11 179°; C8-N10-C11-C12 3°; C15-C16-C17-O18 180°; hydrogen bond N10-H···O18 1.81 Å	26.8

**C=C(C)COB(O)O**

conformer	shape	relative energy (kJ/mol)
1	C1-C2-C4-O5 -122°; C2-C4-O5-B6 95°; C4-O5-B6-O7 2°; O5-B6-O7-H16 179°; O5-B6-O8-H17 0°	0.0
2	C1-C2-C4-O5 128°; C2-C4-O5-B6 -67°; C4-O5-B6-O7 -171°; O5-B6-O7-H16 3°; O5-B6-O8-H17 10°	8.4
3	C1-C2-C4-O5 1°; C2-C4-O5-B6 177°; C4-O5-B6-O7 -179°; O5-B6-O7-H16 0°; O5-B6-O8-H17 1°	15.0
4	C1-C2-C4-O5 -126°; C2-C4-O5-B6 125°; C4-O5-B6-O7 -178°; O5-B6-O7-H16 -179°; O5-B6-O8-H17 0°	18.2
5	C1-C2-C4-O5 -121°; C2-C4-O5-B6 95°; C4-O5-B6-O7 5°; O5-B6-O7-H16 179°; O5-B6-O8-H17 -179°	18.3